**Reaction energies, calculated (gas phase, 298.15 K, ±3 kJ/mol)**

reaction,type,heat of reaction (kJ/mol),Gibbs energy of reaction (kJ/mol)
C=CC(OC(F)(F)F)SC#N + C = C=C + CC(OC(F)(F)F)SC#N,exchange of groups with methane,15.2,11.1
C=CC(SC#N)B(O)O + [H][H] = CCC(SC#N)B(O)O,hydrogenation of the C=C bond,-130.7,-94.1
C=CC(SC#N)C(=O)O + Cl = CC(Cl)C(SC#N)C(=O)O,addition of hydrogen chloride to the C=C bond,-64.2,-16.6
C=CC(SC#N)C(=O)OC + O = COC(=O)C(CCO)SC#N,addition of water to the C=C bond,-41.3,8.0
C=CC(SC#N)C(C)(C)C + O = CC(O)C(SC#N)C(C)(C)C,addition of water to the C=C bond,-43.5,6.4
C=CC(SC#N)C(C)=O + Br = CC(=O)C(CCBr)SC#N,addition of hydrogen bromide to the C=C bond,-63.2,-16.3